Computed reaction energies (gas phase, 298.15 K, machine-learned potential, ±4 kJ/mol):

reaction: type; reaction enthalpy (kJ/mol); Gibbs energy of reaction (kJ/mol)
- CC(C1CO1)C(Cl)c1ccc(C#N)cc1 → CC(=Cc1ccc(C#N)cc1)C1CO1 + Cl: reverse of the addition of hydrogen chloride to the C=C bond; 48.9; 2.6
- CC(O)(Cc1ccc(C#N)cc1)C1CO1 → CC(=Cc1ccc(C#N)cc1)C1CO1 + O: reverse of the addition of water to the C=C bond; 54.9; 3.6
- N#Cc1ccc(C=C(CCl)C2CO2)cc1 + Cl → CC(=Cc1ccc(C#N)cc1)C1CO1 + ClCl: reverse of the chlorination of a saturated carbon; 114.5; 111.7
- CC(Cc1ccc(C#N)cc1)C1CO1 → CC(=Cc1ccc(C#N)cc1)C1CO1 + [H][H]: reverse of the hydrogenation of the C=C bond; 113.3; 75.6
- CC(C1CO1)C(Br)c1ccc(C#N)cc1 → CC(=Cc1ccc(C#N)cc1)C1CO1 + Br: reverse of the addition of hydrogen bromide to the C=C bond; 57.7; 10.5
- CC(=Cc1ccc(C#N)cc1[N+](=O)[O-])C1CO1 + O → CC(=Cc1ccc(C#N)cc1)C1CO1 + O[N+](=O)[O-]: reverse of the nitration of the aromatic ring with nitric acid; 104.9; 97.2
- CC(Br)(C1CO1)C(Br)c1ccc(C#N)cc1 → CC(=Cc1ccc(C#N)cc1)C1CO1 + BrBr: reverse of the addition of bromine to the C=C bond; 102.3; 48.8
- CC(=Cc1ccc(C#N)cc1)C1(Cl)CO1 + Cl → CC(=Cc1ccc(C#N)cc1)C1CO1 + ClCl: reverse of the chlorination of a saturated carbon; 131.4; 127.2
- Cc1ccc(C=C(CCl)[N+](=O)[O-])cc1 + Cl → CC(=Cc1ccc(C)cc1)[N+](=O)[O-] + ClCl: reverse of the chlorination of a saturated carbon; 108.3; 104.8
- Cc1ccc(C(Cl)C(C)[N+](=O)[O-])cc1 → CC(=Cc1ccc(C)cc1)[N+](=O)[O-] + Cl: reverse of the addition of hydrogen chloride to the C=C bond; 50.8; 5.8
- C=C(C)[N+](=O)[O-] + Cc1ccc(C)cc1 → CC(=Cc1ccc(C)cc1)[N+](=O)[O-] + C: reverse of the exchange of groups with methane; -26.0; -15.3
- Cc1ccc(C(Br)C(C)(Br)[N+](=O)[O-])cc1 → CC(=Cc1ccc(C)cc1)[N+](=O)[O-] + BrBr: reverse of the addition of bromine to the C=C bond; 84.9; 32.9
- CC(=Cc1ccc(C)cc1[N+](=O)[O-])[N+](=O)[O-] + O → CC(=Cc1ccc(C)cc1)[N+](=O)[O-] + O[N+](=O)[O-]: reverse of the nitration of the aromatic ring with nitric acid; 109.0; 101.8
- CC(=Cc1ccc(C)cc1Cl)[N+](=O)[O-] + Cl → CC(=Cc1ccc(C)cc1)[N+](=O)[O-] + ClCl: reverse of the chlorination of the aromatic ring; 117.2; 114.2
- Cc1ccc(CC(C)(Cl)[N+](=O)[O-])cc1 → CC(=Cc1ccc(C)cc1)[N+](=O)[O-] + Cl: reverse of the addition of hydrogen chloride to the C=C bond; 45.4; -2.7
- Cc1ccc(C(O)C(C)[N+](=O)[O-])cc1 → CC(=Cc1ccc(C)cc1)[N+](=O)[O-] + O: reverse of the addition of water to the C=C bond; 40.7; -7.8
- CC + CC(=Cc1ccc(Cl)cc1)C(C)C → CC(=Cc1ccc(Cl)cc1)C(C)(C)C + C: reverse of the exchange of groups with methane; -15.2; -9.1
- CC(=Cc1ccc(Cl)c([N+](=O)[O-])c1)C(C)(C)C + O → CC(=Cc1ccc(Cl)cc1)C(C)(C)C + O[N+](=O)[O-]: reverse of the nitration of the aromatic ring with nitric acid; 100.6; 94.1
- CC(C)(C)C(C)(Cl)Cc1ccc(Cl)cc1 → CC(=Cc1ccc(Cl)cc1)C(C)(C)C + Cl: reverse of the addition of hydrogen chloride to the C=C bond; 54.4; 6.4
- CC(=Cc1ccc(Cl)c(Cl)c1)C(C)(C)C + Cl → CC(=Cc1ccc(Cl)cc1)C(C)(C)C + ClCl: reverse of the chlorination of the aromatic ring; 115.1; 112.1
- CC(=Cc1ccc(Cl)cc1)C(C)(C)CCl + Cl → CC(=Cc1ccc(Cl)cc1)C(C)(C)C + ClCl: reverse of the chlorination of a saturated carbon; 121.9; 118.0
- CC(C(Cl)c1ccc(Cl)cc1)C(C)(C)C → CC(=Cc1ccc(Cl)cc1)C(C)(C)C + Cl: reverse of the addition of hydrogen chloride to the C=C bond; 39.3; -8.0
- CC(C)(C)C(C)(Br)Cc1ccc(Cl)cc1 → CC(=Cc1ccc(Cl)cc1)C(C)(C)C + Br: reverse of the addition of hydrogen bromide to the C=C bond; 59.8; 10.6
- CC(Cc1ccc(Cl)cc1)C(C)(C)C → CC(=Cc1ccc(Cl)cc1)C(C)(C)C + [H][H]: reverse of the hydrogenation of the C=C bond; 109.0; 73.0
- CC(=Cc1ccc(Cl)cc1Cl)Cc1ccccc1 + Cl → CC(=Cc1ccc(Cl)cc1)Cc1ccccc1 + ClCl: reverse of the chlorination of the aromatic ring; 120.7; 118.4
- CC(=Cc1ccc(Cl)cc1[N+](=O)[O-])Cc1ccccc1 + O → CC(=Cc1ccc(Cl)cc1)Cc1ccccc1 + O[N+](=O)[O-]: reverse of the nitration of the aromatic ring with nitric acid; 111.8; 105.9
- CC(Cl)(Cc1ccccc1)Cc1ccc(Cl)cc1 → CC(=Cc1ccc(Cl)cc1)Cc1ccccc1 + Cl: reverse of the addition of hydrogen chloride to the C=C bond; 58.5; 10.6
- C=C(C)Cc1ccccc1 + Cc1ccc(Cl)cc1 → CC(=Cc1ccc(Cl)cc1)Cc1ccccc1 + C: reverse of the exchange of groups with methane; -23.6; -6.8
- CC(Cc1ccccc1)C(O)c1ccc(Cl)cc1 → CC(=Cc1ccc(Cl)cc1)Cc1ccccc1 + O: reverse of the addition of water to the C=C bond; 31.2; -17.5
- CC(=Cc1ccc(Cl)cc1)Cc1cccc([N+](=O)[O-])c1 + O → CC(=Cc1ccc(Cl)cc1)Cc1ccccc1 + O[N+](=O)[O-]: reverse of the nitration of the aromatic ring with nitric acid; 126.5; 119.9
- CC(Cc1ccccc1)C(Br)c1ccc(Cl)cc1 → CC(=Cc1ccc(Cl)cc1)Cc1ccccc1 + Br: reverse of the addition of hydrogen bromide to the C=C bond; 60.0; 12.9
- CC(O)(Cc1ccccc1)Cc1ccc(Cl)cc1 → CC(=Cc1ccc(Cl)cc1)Cc1ccccc1 + O: reverse of the addition of water to the C=C bond; 45.3; -3.5
- CC(O)(Cc1ccc(N)cc1)C(N)=O → CC(=Cc1ccc(N)cc1)C(N)=O + O: reverse of the addition of water to the C=C bond; 56.7; 6.8
- CC(C(N)=O)C(O)c1ccc(N)cc1 → CC(=Cc1ccc(N)cc1)C(N)=O + O: reverse of the addition of water to the C=C bond; 38.5; -10.8
- CC(=Cc1ccc(N)cc1[N+](=O)[O-])C(N)=O + O → CC(=Cc1ccc(N)cc1)C(N)=O + O[N+](=O)[O-]: reverse of the nitration of the aromatic ring with nitric acid; 118.4; 113.4
- CC + NC(=O)C=Cc1ccc(N)cc1 → CC(=Cc1ccc(N)cc1)C(N)=O + C: reverse of the exchange of groups with methane; -11.8; -4.7
- CC(=Cc1ccc(N)c(Cl)c1)C(N)=O + Cl → CC(=Cc1ccc(N)cc1)C(N)=O + ClCl: reverse of the chlorination of the aromatic ring; 125.5; 122.9
- CC(=Cc1ccc(N)cc1)C(=O)O + N → CC(=Cc1ccc(N)cc1)C(N)=O + O: reverse of the hydrolysis of the C(=O)-N bond; 1.4; 1.0
- CC(Cl)(Cc1ccc(N)cc1)C(N)=O → CC(=Cc1ccc(N)cc1)C(N)=O + Cl: reverse of the addition of hydrogen chloride to the C=C bond; 59.6; 12.1
- CC(=Cc1ccc(N)cc1Cl)C(N)=O + Cl → CC(=Cc1ccc(N)cc1)C(N)=O + ClCl: reverse of the chlorination of the aromatic ring; 122.9; 121.1
- CC(=Cc1cccc(Cl)c1)c1ccc(C)cc1 + Cl → CC(=Cc1ccccc1)c1ccc(C)cc1 + ClCl: reverse of the chlorination of the aromatic ring; 123.0; 119.5
- Cc1ccc(C2(C)CC=CCC2c2ccccc2)cc1 → CC(=Cc1ccccc1)c1ccc(C)cc1 + C=CC=C: reverse of the Diels-Alder reaction with 1,3-butadiene; 141.4; 73.8
- Cc1ccc(C(C)Cc2ccccc2)cc1 → CC(=Cc1ccccc1)c1ccc(C)cc1 + [H][H]: reverse of the hydrogenation of the C=C bond; 106.7; 69.2
- CC(=Cc1ccc(Cl)cc1)c1ccc(C)cc1 + Cl → CC(=Cc1ccccc1)c1ccc(C)cc1 + ClCl: reverse of the chlorination of the aromatic ring; 124.5; 121.7
- CC(=Cc1ccccc1)c1ccc(CCl)cc1 + Cl → CC(=Cc1ccccc1)c1ccc(C)cc1 + ClCl: reverse of the chlorination of a saturated carbon; 114.7; 109.6
- CC(=Cc1ccc([N+](=O)[O-])cc1)c1ccc(C)cc1 + O → CC(=Cc1ccccc1)c1ccc(C)cc1 + O[N+](=O)[O-]: reverse of the nitration of the aromatic ring with nitric acid; 128.9; 121.5
- Cc1ccc(C(C)C(Cl)c2ccccc2)cc1 → CC(=Cc1ccccc1)c1ccc(C)cc1 + Cl: reverse of the addition of hydrogen chloride to the C=C bond; 46.7; 0.2
- CC + Cc1ccc(C=Cc2ccccc2)cc1 → CC(=Cc1ccccc1)c1ccc(C)cc1 + C: reverse of the exchange of groups with methane; -11.0; -5.4
- CC(=Cc1ccccc1)c1ccc(N)cc1 + 2 O → CC(=Cc1ccccc1)c1ccc([N+](=O)[O-])cc1 + 3 [H][H]: reverse of the reduction of the nitro group with hydrogen; 455.8; 443.1
- CC(Br)(c1ccc([N+](=O)[O-])cc1)C(Br)c1ccccc1 → CC(=Cc1ccccc1)c1ccc([N+](=O)[O-])cc1 + BrBr: reverse of the addition of bromine to the C=C bond; 92.7; 39.1
- CC(Br)(Cc1ccccc1)c1ccc([N+](=O)[O-])cc1 → CC(=Cc1ccccc1)c1ccc([N+](=O)[O-])cc1 + Br: reverse of the addition of hydrogen bromide to the C=C bond; 56.8; 7.4
- O=[N+]([O-])c1ccc(C(=Cc2ccccc2)CCl)cc1 + Cl → CC(=Cc1ccccc1)c1ccc([N+](=O)[O-])cc1 + ClCl: reverse of the chlorination of a saturated carbon; 114.2; 111.3
- CC + O=[N+]([O-])c1ccc(C=Cc2ccccc2)cc1 → CC(=Cc1ccccc1)c1ccc([N+](=O)[O-])cc1 + C: reverse of the exchange of groups with methane; -11.3; -5.7
- CC(Cc1ccccc1)c1ccc([N+](=O)[O-])cc1 → CC(=Cc1ccccc1)c1ccc([N+](=O)[O-])cc1 + [H][H]: reverse of the hydrogenation of the C=C bond; 108.8; 71.6
- CC(c1ccc([N+](=O)[O-])cc1)C(Br)c1ccccc1 → CC(=Cc1ccccc1)c1ccc([N+](=O)[O-])cc1 + Br: reverse of the addition of hydrogen bromide to the C=C bond; 55.0; 7.8
- CC(=Cc1cccc(Cl)c1)c1ccc([N+](=O)[O-])cc1 + Cl → CC(=Cc1ccccc1)c1ccc([N+](=O)[O-])cc1 + ClCl: reverse of the chlorination of the aromatic ring; 123.1; 119.6
- CS(=O)(=O)C(=Cc1cccs1)CCl + Cl → CC(=Cc1cccs1)S(C)(=O)=O + ClCl: reverse of the chlorination of a saturated carbon; 111.8; 107.5
- CC(=Cc1cccs1)S(=O)(=O)CCl + Cl → CC(=Cc1cccs1)S(C)(=O)=O + ClCl: reverse of the chlorination of a saturated carbon; 93.2; 89.6
- CC1(S(C)(=O)=O)CC=CCC1c1cccs1 → CC(=Cc1cccs1)S(C)(=O)=O + C=CC=C: reverse of the Diels-Alder reaction with 1,3-butadiene; 160.6; 92.3
- CC(Cl)(Cc1cccs1)S(C)(=O)=O → CC(=Cc1cccs1)S(C)(=O)=O + Cl: reverse of the addition of hydrogen chloride to the C=C bond; 44.9; -4.4
- CC(O)(Cc1cccs1)S(C)(=O)=O → CC(=Cc1cccs1)S(C)(=O)=O + O: reverse of the addition of water to the C=C bond; 43.9; -5.2
- CC(=Cc1ccc(Cl)s1)S(C)(=O)=O + Cl → CC(=Cc1cccs1)S(C)(=O)=O + ClCl: reverse of the chlorination of the aromatic ring; 99.9; 97.3
- CC(C(Br)c1cccs1)S(C)(=O)=O → CC(=Cc1cccs1)S(C)(=O)=O + Br: reverse of the addition of hydrogen bromide to the C=C bond; 50.7; 2.1
- CC(=Cc1sccc1[N+](=O)[O-])S(C)(=O)=O + O → CC(=Cc1cccs1)S(C)(=O)=O + O[N+](=O)[O-]: reverse of the nitration of the aromatic ring with nitric acid; 105.5; 97.4